Enthalpies of homolysis (calculated, isolated molecules, 298.15 K, some bonds left out, machine-learned potential, ±1.9 kJ/mol)

**N#CC(O)(F)CN**

bond: radicals formed | enthalpy of homolysis (kJ/mol)
C-C: [C]#N + NC[C](O)F | 480.7
C-F: N#C[C](O)CN + [F] (fluorine atom) | 440.5
N-H: N#CC(O)(F)C[NH] + [H] (hydrogen atom) | 430.3
C-O: N#C[C](F)CN + [OH] (hydroxyl radical) | 408.6
C-H: N#CC(O)(F)[CH]N + [H] (hydrogen atom) | 398.5
C-N: [CH2]C(O)(F)C#N + [NH2] (amino radical) | 384.0
C-C: N#C[C](O)F + [CH2]N | 354.2

**N#CC(O)(S)CC(=O)O**

O-H: N#CC(O)(S)CC([O])=O + [H] (hydrogen atom) | 472.0
C-O: N#CC(O)(S)C[C]=O + [OH] (hydroxyl radical) | 465.3
O-H: N#CC([O])(S)CC(=O)O + [H] (hydrogen atom) | 443.0
C-C: [C]#N + O=C(O)C[C](O)S | 442.6
C-H: N#CC(O)(S)[CH]C(=O)O + [H] (hydrogen atom) | 413.3
C-C: [CH2]C(O)(S)C#N + O=[C]O | 395.6
S-H: N#CC(O)([S])CC(=O)O + [H] (hydrogen atom) | 372.4
C-O: N#C[C](S)CC(=O)O + [OH] (hydroxyl radical) | 340.3
C-C: N#C[C](O)S + [CH2]C(=O)O | 304.2
C-S: N#C[C](O)CC(=O)O + [SH] (sulfanyl radical) | 246.8

**N#CC(O)CC(F)(F)F**

C-F: N#CC(O)C[C](F)F + [F] (fluorine atom) | 528.8
C-C: [C]#N + O[CH]CC(F)(F)F | 460.6
O-H: N#CC([O])CC(F)(F)F + [H] (hydrogen atom) | 457.6
C-H: N#CC(O)[CH]C(F)(F)F + [H] (hydrogen atom) | 437.3
C-C: [CH2]C(O)C#N + F[C](F)F | 414.8
C-H: N#C[C](O)CC(F)(F)F + [H] (hydrogen atom) | 357.3
C-O: N#C[CH]CC(F)(F)F + [OH] (hydroxyl radical) | 350.4
C-C: N#C[CH]O + [CH2]C(F)(F)F | 324.9

**N#CC(O)CC1CCC1**

C-C: [C]#N + O[CH]CC1CCC1 | 477.9
O-H: N#CC([O])CC1CCC1 + [H] (hydrogen atom) | 448.4
C-H: N#CC(O)CC1[CH]CC1 + [H] (hydrogen atom) | 421.4
C-H: N#CC(O)CC1C[CH]C1 + [H] (hydrogen atom) | 419.3
C-H: N#CC(O)[CH]C1CCC1 + [H] (hydrogen atom) | 418.2
C-H: N#CC(O)C[C]1CCC1 + [H] (hydrogen atom) | 409.7
C-C: [CH2]C(O)C#N + [CH]1CCC1 | 387.8
C-H: N#C[C](O)CC1CCC1 + [H] (hydrogen atom) | 357.7
C-O: N#C[CH]CC1CCC1 + [OH] (hydroxyl radical) | 354.4
C-C: N#C[CH]O + [CH2]C1CCC1 | 326.2

**N#CC(O)CCC(=O)O**

C-C: [C]#N + O=C(O)CC[CH]O | 470.1
O-H: N#CC(O)CCC([O])=O + [H] (hydrogen atom) | 469.0
C-O: N#CC(O)CC[C]=O + [OH] (hydroxyl radical) | 466.1
O-H: N#CC([O])CCC(=O)O + [H] (hydrogen atom) | 454.8
C-H: N#CC(O)[CH]CC(=O)O + [H] (hydrogen atom) | 417.3
C-H: N#CC(O)C[CH]C(=O)O + [H] (hydrogen atom) | 397.5
C-C: [CH2]CC(O)C#N + O=[C]O | 395.5
C-C: [CH2]C(O)C#N + [CH2]C(=O)O | 376.3
C-O: N#C[CH]CCC(=O)O + [OH] (hydroxyl radical) | 362.5
C-H: N#C[C](O)CCC(=O)O + [H] (hydrogen atom) | 354.5
C-C: N#C[CH]O + [CH2]CC(=O)O | 336.3

**N#CC(O)CCO**

C-C: [C]#N + O[CH]CCO | 474.3
O-H: N#CC([O])CCO + [H] (hydrogen atom) | 455.9
O-H: N#CC(O)CC[O] + [H] (hydrogen atom) | 446.5
C-H: N#CC(O)[CH]CO + [H] (hydrogen atom) | 424.9
C-O: [CH2]CC(O)C#N + [OH] (hydroxyl radical) | 403.7
C-H: N#CC(O)C[CH]O + [H] (hydrogen atom) | 401.4
C-C: [CH2]C(O)C#N + [CH2]O | 381.7
C-O: N#C[CH]CCO + [OH] (hydroxyl radical) | 364.7
C-H: N#C[C](O)CCO + [H] (hydrogen atom) | 358.9
C-C: N#C[CH]O + [CH2]CO | 340.5

**N#CC(O)CCl**

O-H: N#CC([O])CCl + [H] (hydrogen atom) | 462.2
C-C: [C]#N + O[CH]CCl | 460.6
C-H: N#CC(O)[CH]Cl + [H] (hydrogen atom) | 417.6
C-H: N#C[C](O)CCl + [H] (hydrogen atom) | 362.6
C-O: N#C[CH]CCl + [OH] (hydroxyl radical) | 359.3
C-Cl: [CH2]C(O)C#N + [Cl] (chlorine atom) | 355.2
C-C: N#C[CH]O + [CH2]Cl | 316.8

**N#CC(O)CS**

C-C: [C]#N + O[CH]CS | 470.3
O-H: N#CC([O])CS + [H] (hydrogen atom) | 461.5
C-H: N#CC(O)[CH]S + [H] (hydrogen atom) | 401.7
S-H: N#CC(O)C[S] + [H] (hydrogen atom) | 370.0
C-H: N#C[C](O)CS + [H] (hydrogen atom) | 364.0
C-O: N#C[CH]CS + [OH] (hydroxyl radical) | 361.3
C-S: [CH2]C(O)C#N + [SH] (sulfanyl radical) | 325.7
C-C: N#C[CH]O + [CH2]S | 307.8